Computed proton affinities of CC(C)(C)C1CC(=O)N(C(=O)O)C1 (isolated molecules, 298.15 K, ±2 kJ/mol):

ion formed                       atom  proton affinity (kJ/mol)
CC(C)(C)C1CC(=[OH+])N(C(=O)O)C1  O     876
CC(C)(C)C1CC(=O)N(C(O)=[OH+])C1  O     863